Conformers of CC(=O)C/C=C\OCCC#N, computed (gas phase, atoms numbered as in the SMILES, hydrogens last, machine-learned potential, ±0.4 kJ/mol):

conformer: shape | ΔE (kJ/mol)
- 1: C1-C2-C4-C5 175°; C2-C4-C5-C6 100°; C5-C6-O7-C8 -123°; C6-O7-C8-C9 75°; O7-C8-C9-C10 59° | 0.00
- 2: C1-C2-C4-C5 -172°; C2-C4-C5-C6 -73°; C5-C6-O7-C8 149°; C6-O7-C8-C9 -76°; O7-C8-C9-C10 179° | 6.52
- 3: C1-C2-C4-C5 -173°; C2-C4-C5-C6 65°; C5-C6-O7-C8 -150°; C6-O7-C8-C9 76°; O7-C8-C9-C10 -180° | 6.69
- 4: C1-C2-C4-C5 -68°; C2-C4-C5-C6 -79°; C5-C6-O7-C8 140°; C6-O7-C8-C9 -85°; O7-C8-C9-C10 72° | 7.07
- 5: C1-C2-C4-C5 82°; C2-C4-C5-C6 -100°; C5-C6-O7-C8 178°; C6-O7-C8-C9 -174°; O7-C8-C9-C10 62° | 9.13